Electron affinities of radicals (calculated, isolated molecules, 298.15 K, ±0.6 kcal/mol):

radical	anion	electron affinity (kcal/mol)
CC(=O)OC=NC(=O)[CH][Si](C)(C)C	CC(=O)OC=NC(=O)[CH-][Si](C)(C)C	58.5
[CH2]C(=O)OC=NC(=O)C[Si](C)(C)C	[CH2-]C(=O)OC=NC(=O)C[Si](C)(C)C	64.8